Computed enthalpies of homolysis (gas phase, 298.15 K, machine-learned potential, ±3 kJ/mol)

**CC(C)(C)CNS(=O)(=O)c1cccc(CN)c1**

bond: radicals formed | enthalpy of homolysis (kJ/mol)
- C-N: [CH2]c1cccc(S(=O)(=O)NCC(C)(C)C)c1 + amino radical, [NH2] | 308.6
- N-S: CC(C)(C)C[NH] + NCc1cccc([S](=O)=O)c1 | 310.6
- C-H: CC(C)(C)CNS(=O)(=O)c1cccc([CH]N)c1 + hydrogen atom, [H] | 334.7
- C-C: tert-butyl radical, C[C](C)C + [CH2]NS(=O)(=O)c1cccc(CN)c1 | 349.6
- C-S: CC(C)(C)CN[S](=O)=O + NCc1c[c]ccc1 | 357.9
- C-C: methyl radical, [CH3] + C[C](C)CNS(=O)(=O)c1cccc(CN)c1 | 368.5
- C-N: [CH2]C(C)(C)C + [NH]S(=O)(=O)c1cccc(CN)c1 | 383.1
- C-H: CC(C)(C)[CH]NS(=O)(=O)c1cccc(CN)c1 + hydrogen atom, [H] | 400.1
- C-C: CC(C)(C)CNS(=O)(=O)c1c[c]ccc1 + [CH2]N | 402.1
- N-H: CC(C)(C)CNS(=O)(=O)c1cccc(C[NH])c1 + hydrogen atom, [H] | 418.7
- C-H: [CH2]C(C)(C)CNS(=O)(=O)c1cccc(CN)c1 + hydrogen atom, [H] | 426.3
- N-H: CC(C)(C)C[N]S(=O)(=O)c1cccc(CN)c1 + hydrogen atom, [H] | 426.5
- C-H: CC(C)(C)CNS(=O)(=O)c1c[c]cc(CN)c1 + hydrogen atom, [H] | 471.8
- C-H: CC(C)(C)CNS(=O)(=O)c1cc[c]c(CN)c1 + hydrogen atom, [H] | 473.1
- C-H: CC(C)(C)CNS(=O)(=O)c1[c]c(CN)ccc1 + hydrogen atom, [H] | 477.2
- C-H: CC(C)(C)CNS(=O)(=O)c1[c]ccc(CN)c1 + hydrogen atom, [H] | 478.3

**CC(C)(C)CNS(=O)(=O)c1cccc([N+](=O)[O-])c1**

- C-N: CC(C)(C)CNS(=O)(=O)c1c[c]ccc1 + O=[N+][O-] | 301.5
- N-S: CC(C)(C)C[NH] + O=[N+]([O-])c1cccc([S](=O)=O)c1 | 316.5
- C-C: tert-butyl radical, C[C](C)C + [CH2]NS(=O)(=O)c1cccc([N+](=O)[O-])c1 | 350.6
- C-S: CC(C)(C)CN[S](=O)=O + O=[N+]([O-])c1c[c]ccc1 | 351.4
- C-C: methyl radical, [CH3] + C[C](C)CNS(=O)(=O)c1cccc([N+](=O)[O-])c1 | 368.6
- C-N: [CH2]C(C)(C)C + [NH]S(=O)(=O)c1cccc([N+](=O)[O-])c1 | 384.9
- C-H: CC(C)(C)[CH]NS(=O)(=O)c1cccc([N+](=O)[O-])c1 + hydrogen atom, [H] | 398.1
- N-H: CC(C)(C)C[N]S(=O)(=O)c1cccc([N+](=O)[O-])c1 + hydrogen atom, [H] | 420.8
- C-H: [CH2]C(C)(C)CNS(=O)(=O)c1cccc([N+](=O)[O-])c1 + hydrogen atom, [H] | 425.8
- C-H: CC(C)(C)CNS(=O)(=O)c1c[c]cc([N+](=O)[O-])c1 + hydrogen atom, [H] | 476.4
- C-H: CC(C)(C)CNS(=O)(=O)c1[c]ccc([N+](=O)[O-])c1 + hydrogen atom, [H] | 481.1
- C-H: CC(C)(C)CNS(=O)(=O)c1cc[c]c([N+](=O)[O-])c1 + hydrogen atom, [H] | 485.2
- C-H: CC(C)(C)CNS(=O)(=O)c1[c]c([N+](=O)[O-])ccc1 + hydrogen atom, [H] | 487.6

**CC(C)(C)CNS(=O)(=O)c1ccccc1**

- N-S: CC(C)(C)C[NH] + O=[S](=O)c1ccccc1 | 311.0
- C-C: tert-butyl radical, C[C](C)C + [CH2]NS(=O)(=O)c1ccccc1 | 349.3
- C-S: CC(C)(C)CN[S](=O)=O + phenyl radical, [c]1ccccc1 | 355.8
- C-C: methyl radical, [CH3] + C[C](C)CNS(=O)(=O)c1ccccc1 | 370.8
- C-N: [CH2]C(C)(C)C + [NH]S(=O)(=O)c1ccccc1 | 381.1
- C-H: CC(C)(C)[CH]NS(=O)(=O)c1ccccc1 + hydrogen atom, [H] | 397.7
- N-H: CC(C)(C)C[N]S(=O)(=O)c1ccccc1 + hydrogen atom, [H] | 419.3
- C-H: [CH2]C(C)(C)CNS(=O)(=O)c1ccccc1 + hydrogen atom, [H] | 426.2
- C-H: CC(C)(C)CNS(=O)(=O)c1cc[c]cc1 + hydrogen atom, [H] | 472.9
- C-H: CC(C)(C)CNS(=O)(=O)c1c[c]ccc1 + hydrogen atom, [H] | 473.1
- C-H: CC(C)(C)CNS(=O)(=O)c1[c]cccc1 + hydrogen atom, [H] | 477.6

**CC(C)(C)c1cccc(S(=O)(=O)NCC#N)c1**

- N-S: CC(C)(C)c1cccc([S](=O)=O)c1 + N#CC[NH] | 311.7
- C-C: methyl radical, [CH3] + C[C](C)c1cccc(S(=O)(=O)NCC#N)c1 | 319.6
- C-N: CC(C)(C)c1cccc(S([NH])(=O)=O)c1 + [CH2]C#N | 331.6
- C-H: CC(C)(C)c1cccc(S(=O)(=O)N[CH]C#N)c1 + hydrogen atom, [H] | 364.9
- C-S: CC(C)(C)c1c[c]ccc1 + N#CCN[S](=O)=O | 368.2
- C-C: tert-butyl radical, C[C](C)C + N#CCNS(=O)(=O)c1c[c]ccc1 | 420.5
- C-H: [CH2]C(C)(C)c1cccc(S(=O)(=O)NCC#N)c1 + hydrogen atom, [H] | 426.7
- N-H: CC(C)(C)c1cccc(S(=O)(=O)[N]CC#N)c1 + hydrogen atom, [H] | 432.8
- C-H: CC(C)(C)c1[c]ccc(S(=O)(=O)NCC#N)c1 + hydrogen atom, [H] | 467.9
- C-C: [CH2]NS(=O)(=O)c1cccc(C(C)(C)C)c1 + [C]#N | 470.7
- C-H: CC(C)(C)c1[c]c(S(=O)(=O)NCC#N)ccc1 + hydrogen atom, [H] | 472.4
- C-H: CC(C)(C)c1c[c]cc(S(=O)(=O)NCC#N)c1 + hydrogen atom, [H] | 472.6
- C-H: CC(C)(C)c1cc[c]c(S(=O)(=O)NCC#N)c1 + hydrogen atom, [H] | 479.7

**CC(C)(C)c1cccc(S(=O)(=O)NCC(N)=O)c1**

- N-S: CC(C)(C)c1cccc([S](=O)=O)c1 + [NH]CC(N)=O | 304.1
- C-C: methyl radical, [CH3] + C[C](C)c1cccc(S(=O)(=O)NCC(N)=O)c1 | 317.2
- C-C: [CH2]NS(=O)(=O)c1cccc(C(C)(C)C)c1 + N[C]=O | 348.7
- C-S: CC(C)(C)c1c[c]ccc1 + NC(=O)CN[S](=O)=O | 360.2
- C-N: CC(C)(C)c1cccc(S([NH])(=O)=O)c1 + [CH2]C(N)=O | 363.5
- C-H: CC(C)(C)c1cccc(S(=O)(=O)N[CH]C(N)=O)c1 + hydrogen atom, [H] | 381.6
- C-C: tert-butyl radical, C[C](C)C + NC(=O)CNS(=O)(=O)c1c[c]ccc1 | 416.5
- C-N: CC(C)(C)c1cccc(S(=O)(=O)NC[C]=O)c1 + amino radical, [NH2] | 419.4
- N-H: CC(C)(C)c1cccc(S(=O)(=O)[N]CC(N)=O)c1 + hydrogen atom, [H] | 424.2
- C-H: [CH2]C(C)(C)c1cccc(S(=O)(=O)NCC(N)=O)c1 + hydrogen atom, [H] | 428.3
- C-H: CC(C)(C)c1[c]ccc(S(=O)(=O)NCC(N)=O)c1 + hydrogen atom, [H] | 466.3
- C-H: CC(C)(C)c1[c]c(S(=O)(=O)NCC(N)=O)ccc1 + hydrogen atom, [H] | 469.4
- N-H: CC(C)(C)c1cccc(S(=O)(=O)NCC([NH])=O)c1 + hydrogen atom, [H] | 470.1
- C-H: CC(C)(C)c1c[c]cc(S(=O)(=O)NCC(N)=O)c1 + hydrogen atom, [H] | 472.3
- C-H: CC(C)(C)c1cc[c]c(S(=O)(=O)NCC(N)=O)c1 + hydrogen atom, [H] | 478.2

**CC(C)(C)c1cccc(S(=O)(=O)NCC=O)c1**

- N-S: CC(C)(C)c1cccc([S](=O)=O)c1 + [NH]CC=O | 311.1
- C-C: methyl radical, [CH3] + C[C](C)c1cccc(S(=O)(=O)NCC=O)c1 | 319.2
- C-C: [CH2]NS(=O)(=O)c1cccc(C(C)(C)C)c1 + formyl radical, [CH]=O | 330.2
- C-H: CC(C)(C)c1cccc(S(=O)(=O)N[CH]C=O)c1 + hydrogen atom, [H] | 338.3
- C-N: CC(C)(C)c1cccc(S([NH])(=O)=O)c1 + [CH2]C=O | 345.4
- C-S: CC(C)(C)c1c[c]ccc1 + O=CCN[S](=O)=O | 361.6
- C-H: CC(C)(C)c1cccc(S(=O)(=O)NC[C]=O)c1 + hydrogen atom, [H] | 377.6
- C-C: tert-butyl radical, C[C](C)C + O=CCNS(=O)(=O)c1c[c]ccc1 | 417.9
- C-H: [CH2]C(C)(C)c1cccc(S(=O)(=O)NCC=O)c1 + hydrogen atom, [H] | 427.0
- N-H: CC(C)(C)c1cccc(S(=O)(=O)[N]CC=O)c1 + hydrogen atom, [H] | 437.4
- C-H: CC(C)(C)c1[c]ccc(S(=O)(=O)NCC=O)c1 + hydrogen atom, [H] | 467.4
- C-H: CC(C)(C)c1c[c]cc(S(=O)(=O)NCC=O)c1 + hydrogen atom, [H] | 471.7
- C-H: CC(C)(C)c1[c]c(S(=O)(=O)NCC=O)ccc1 + hydrogen atom, [H] | 472.1
- C-H: CC(C)(C)c1cc[c]c(S(=O)(=O)NCC=O)c1 + hydrogen atom, [H] | 479.6

**CC(C)(C)c1cccc(S(=O)(=O)NCCO)c1**

- N-S: CC(C)(C)c1cccc([S](=O)=O)c1 + [NH]CCO | 313.3
- C-C: methyl radical, [CH3] + C[C](C)c1cccc(S(=O)(=O)NCCO)c1 | 318.1
- C-C: [CH2]NS(=O)(=O)c1cccc(C(C)(C)C)c1 + [CH2]O | 354.3
- C-S: CC(C)(C)c1c[c]ccc1 + O=[S](=O)NCCO | 362.2
- C-N: CC(C)(C)c1cccc(S([NH])(=O)=O)c1 + [CH2]CO | 386.2
- C-H: CC(C)(C)c1cccc(S(=O)(=O)NC[CH]O)c1 + hydrogen atom, [H] | 396.8
- C-H: CC(C)(C)c1cccc(S(=O)(=O)N[CH]CO)c1 + hydrogen atom, [H] | 399.4
- C-O: [CH2]CNS(=O)(=O)c1cccc(C(C)(C)C)c1 + hydroxyl radical, [OH] | 405.6
- C-C: tert-butyl radical, C[C](C)C + O=S(=O)(NCCO)c1c[c]ccc1 | 420.5
- N-H: CC(C)(C)c1cccc(S(=O)(=O)[N]CCO)c1 + hydrogen atom, [H] | 425.0
- C-H: [CH2]C(C)(C)c1cccc(S(=O)(=O)NCCO)c1 + hydrogen atom, [H] | 430.4
- O-H: CC(C)(C)c1cccc(S(=O)(=O)NCC[O])c1 + hydrogen atom, [H] | 446.0
- C-H: CC(C)(C)c1[c]ccc(S(=O)(=O)NCCO)c1 + hydrogen atom, [H] | 467.6
- C-H: CC(C)(C)c1c[c]cc(S(=O)(=O)NCCO)c1 + hydrogen atom, [H] | 472.0
- C-H: CC(C)(C)c1[c]c(S(=O)(=O)NCCO)ccc1 + hydrogen atom, [H] | 472.6
- C-H: CC(C)(C)c1cc[c]c(S(=O)(=O)NCCO)c1 + hydrogen atom, [H] | 481.1

**CC(C)(C)c1cccc(S(=O)(=O)NCCl)c1**

- N-S: CC(C)(C)c1cccc([S](=O)=O)c1 + [NH]CCl | 310.7
- C-C: methyl radical, [CH3] + C[C](C)c1cccc(S(=O)(=O)NCCl)c1 | 318.8
- C-Cl: [CH2]NS(=O)(=O)c1cccc(C(C)(C)C)c1 + chlorine atom, [Cl] | 338.0
- C-S: CC(C)(C)c1c[c]ccc1 + O=[S](=O)NCCl | 363.1
- C-N: CC(C)(C)c1cccc(S([NH])(=O)=O)c1 + [CH2]Cl | 372.6
- C-H: CC(C)(C)c1cccc(S(=O)(=O)N[CH]Cl)c1 + hydrogen atom, [H] | 401.0
- C-C: tert-butyl radical, C[C](C)C + O=S(=O)(NCCl)c1c[c]ccc1 | 418.9
- C-H: [CH2]C(C)(C)c1cccc(S(=O)(=O)NCCl)c1 + hydrogen atom, [H] | 428.5
- N-H: CC(C)(C)c1cccc(S(=O)(=O)[N]CCl)c1 + hydrogen atom, [H] | 440.4
- C-H: CC(C)(C)c1[c]ccc(S(=O)(=O)NCCl)c1 + hydrogen atom, [H] | 467.8
- C-H: CC(C)(C)c1c[c]cc(S(=O)(=O)NCCl)c1 + hydrogen atom, [H] | 472.5
- C-H: CC(C)(C)c1[c]c(S(=O)(=O)NCCl)ccc1 + hydrogen atom, [H] | 473.8
- C-H: CC(C)(C)c1cc[c]c(S(=O)(=O)NCCl)c1 + hydrogen atom, [H] | 479.9